Enthalpies of isomers, calculated (isolated molecules, 298.15 K):

C5H4O3 (±1.5 kJ/mol):

isomer                         enthalpy above the lowest of these (kJ/mol)
CC1=CC(=O)OC1=O                0.0
2-carboxyfuran, O=C(O)c1ccco1  42.2
O=C=C/C=C\C(=O)O               87.3
O=Cc1ccc(O)o1                  115.0
C#CCC(=O)C(=O)O                181.1
C#CC(=O)C(=O)CO                278.2
[O-]/[O+]=C\c1ccco1            488.2

C10H9N3O2 (±3 kJ/mol):

isomer                        enthalpy above the lowest of these (kJ/mol)
CC(=O)Nc1ccc2cnc(O)nc2c1      0.0
N#Cc1cccc(NC(=O)CC(N)=O)c1    8.2
CC(=O)Nc1cc(C(C)=O)cc(C#N)n1  69.3
C/C=C/c1c(O)cnc(C(N)=O)c1C#N  116.0
O=C(Nc1ccccc1)Nc1ccno1        180.5
N#Cc1ccc(CC(=O)O/N=C\N)cc1    225.2

C9H14N2O3 (±1 kJ/mol):

isomer                      enthalpy above the lowest of these (kJ/mol)
CC(=O)NC/C=C\C(=O)CNC(C)=O  0.0
CC(=O)NC/C=C/C(=O)CNC(C)=O  0.2

C5H7ClF3NOS (±0.9 kJ/mol):

isomer                         enthalpy above the lowest of these (kJ/mol)
FC(F)(F)O[C@@H]1CNCS[C@H]1Cl   0.0
FC(F)(F)O[C@@H]1CNCS[C@@H]1Cl  1.6

C13H17N5O2 (±4 kJ/mol):

isomer                                                 enthalpy above the lowest of these (kJ/mol)
c1nc(CN[C@@]23NCCC[C@@H]2c2ncoc2CN3)co1                0.0
CO[C@@H](CCn1ncnn1)c1cccc(NC(C)=O)c1                   5.5
N#C[C@@](CN)([C@@H]1C[C@@H]1O)[C@@H](N)Cc1ccnc(C=O)n1  64.6

C8H7NO2 (±2 kJ/mol):

isomer                    enthalpy above the lowest of these (kJ/mol)
C=Cc1cncc(C(=O)O)c1       0.0
C=Cc1cnccc1C(=O)O         14.8
CC(=O)c1ccc(C=O)cn1       24.2
CC(=O)c1ccc(C=O)nc1       27.2
N#C[C@@H](O)/C=C/c1ccco1  154.6
C#Cc1ccc(NC(C)=O)o1       177.3
C#CCC(=O)Nc1ccco1         192.8
C#CCCC(=O)C(=O)CC#N       233.3

C15H27F3N2 (±1.3 kJ/mol):

isomer                                                  enthalpy above the lowest of these (kJ/mol)
CN(C)[C@@H]1N[C@@H]2CCC[C@]2(C(F)(F)F)C[C@H]1C(C)(C)C   0.0
CN(C)[C@@H]1N[C@H]2CCC[C@@]2(C(F)(F)F)C[C@@H]1C(C)(C)C  12.3
CN(C)[C@@H]1N[C@@H]2CCC[C@]2(C(F)(F)F)C[C@@H]1C(C)(C)C  13.1
CN(C)[C@@H]1N[C@@H]2CCC[C@@]2(C(F)(F)F)C[C@H]1C(C)(C)C  21.3

C10H13F4PS (±1.1 kJ/mol):

isomer                                         enthalpy above the lowest of these (kJ/mol)
C#C[C@@]1(F)CC[C@@H](P(C)C)[C@@H](C(F)(F)F)S1  0.0
C#C[C@@]1(F)CC[C@H](P(C)C)[C@@H](C(F)(F)F)S1   1.2
C#C[C@@]1(F)CC[C@@H](P(C)C)[C@H](C(F)(F)F)S1   1.9
C#C[C@@]1(F)CC[C@H](P(C)C)[C@H](C(F)(F)F)S1    7.6